Conformers, computed (gas phase, atoms numbered as in the SMILES, hydrogens last, machine-learned potential, ±0.1 kcal/mol)

CC(=O)OOCF:

conformer,shape,energy above the lowest (kcal/mol)
1,C1-C2-O4-O5 -176°; C2-O4-O5-C6 -90°; O4-O5-C6-F7 -73°,0.00
2,C1-C2-O4-O5 -180°; C2-O4-O5-C6 -115°; O4-O5-C6-F7 73°,0.47
3,C1-C2-O4-O5 0°; C2-O4-O5-C6 116°; O4-O5-C6-F7 -77°,0.59
4,C1-C2-O4-O5 -174°; C2-O4-O5-C6 -91°; O4-O5-C6-F7 -169°,5.24

C=C/C=C/C=N\N:

conformer,shape,energy above the lowest (kcal/mol)
1,C1-C2-C3-C4 -180°; C3-C4-C5-N6 174°; C5-N6-N7-H14 -162°,0.00
2,C1-C2-C3-C4 178°; C3-C4-C5-N6 -29°; C5-N6-N7-H14 -32°,1.64
3,C1-C2-C3-C4 31°; C3-C4-C5-N6 -172°; C5-N6-N7-H14 162°,3.02
4,C1-C2-C3-C4 -180°; C3-C4-C5-N6 59°; C5-N6-N7-H14 -156°,4.49
5,C1-C2-C3-C4 -28°; C3-C4-C5-N6 30°; C5-N6-N7-H14 157°,5.09

C=C/C=C\C=N\N:

conformer,shape,energy above the lowest (kcal/mol)
1,C1-C2-C3-C4 -180°; C3-C4-C5-N6 180°; C5-N6-N7-H14 155°,0.00
2,C1-C2-C3-C4 178°; C3-C4-C5-N6 -9°; C5-N6-N7-H14 27°,2.52
3,C1-C2-C3-C4 -42°; C3-C4-C5-N6 176°; C5-N6-N7-H14 -29°,2.93

CCCc1cccc(CC(C)=O)c1:

conformer,shape,energy above the lowest (kcal/mol)
1,C1-C2-C3-C4 63°; C2-C3-C4-C5 74°; C7-C8-C9-C10 -110°; C8-C9-C10-C11 60°,0.00
2,C1-C2-C3-C4 -180°; C2-C3-C4-C5 88°; C7-C8-C9-C10 -110°; C8-C9-C10-C11 62°,0.03
3,C1-C2-C3-C4 -180°; C2-C3-C4-C5 91°; C7-C8-C9-C10 112°; C8-C9-C10-C11 -61°,0.06
4,C1-C2-C3-C4 63°; C2-C3-C4-C5 -104°; C7-C8-C9-C10 67°; C8-C9-C10-C11 62°,0.14
5,C1-C2-C3-C4 -180°; C2-C3-C4-C5 91°; C7-C8-C9-C10 69°; C8-C9-C10-C11 62°,0.15

CC[C@@H](Oc1nnn(CO)n1)/C(=N\c1ccccc1)n1ncnn1:

conformer,shape,energy above the lowest (kcal/mol)
1,C1-C2-C3-O4 180°; C2-C3-O4-C5 -171°; C3-O4-C5-N6 1°; N7-N8-C9-O10 106°; N8-C9-O10-H33 69°,0.00
2,C1-C2-C3-O4 63°; C2-C3-O4-C5 -169°; C3-O4-C5-N6 -2°; N7-N8-C9-O10 88°; N8-C9-O10-H33 -71°,0.02
3,C1-C2-C3-O4 69°; C2-C3-O4-C5 -164°; C3-O4-C5-N6 -174°; N7-N8-C9-O10 100°; N8-C9-O10-H33 -71°,0.30
4,C1-C2-C3-O4 -175°; C2-C3-O4-C5 -85°; C3-O4-C5-N6 2°; N7-N8-C9-O10 106°; N8-C9-O10-H33 69°,1.30
5,C1-C2-C3-O4 -177°; C2-C3-O4-C5 -82°; C3-O4-C5-N6 -2°; N7-N8-C9-O10 88°; N8-C9-O10-H33 -71°,1.82

O[C@@H]1N[C@H]1C(F)(F)F:

conformer,shape,energy above the lowest (kcal/mol)
1,H9-O1-C2-N3 7°; N3-C4-C5-F6 -80°,0.00
2,H9-O1-C2-N3 -94°; N3-C4-C5-F6 -77°,0.99